Computed proton affinities (isolated molecules, 298.15 K, machine-learned potential, ±2 kJ/mol):

O=CC1CCCC(Br)C1

ion formed,atom,proton affinity (kJ/mol)
[OH+]=CC1CCCC(Br)C1,O,826

O=C(O)CCCS

ion formed,atom,proton affinity (kJ/mol)
OC(=[OH+])CCCS,O,844

OCC1(Cc2cscn2)CC(C#CC(F)(F)F)O1

ion formed,atom,proton affinity (kJ/mol)
OCC1(Cc2csc[nH+]2)CC(C#CC(F)(F)F)O1,N,945

Fc1ccc(-c2cc(-c3ccco3)n[nH]2)cc1

ion formed,atom,proton affinity (kJ/mol)
Fc1ccc(-c2cc(-c3ccco3)[nH+][nH]2)cc1,N,934

O=C(O)c1ccncc1O

ion formed,atom,proton affinity (kJ/mol)
O=C(O)c1cc[nH+]cc1O,N,916
OC(=[OH+])c1ccncc1O,O,809
O=C([OH2+])c1ccncc1O,O,719

C=CCCCCCN(C)C

ion formed,atom,proton affinity (kJ/mol)
C=CCCCCC[NH+](C)C,N,989